Enthalpies of isomers, computed (isolated molecules, 298.15 K, ±0.2 kcal/mol):

**C12H14N2O**

isomer,enthalpy above the lowest of these (kcal/mol)
C=C[C@H](N/C=C\[C@H]1CO1)c1ccncc1,0.0
C=C[C@H](N/C=C/[C@H]1CO1)c1ccncc1,0.2
C=C[C@H](N/C=C/[C@@H]1CO1)c1ccncc1,0.4
C=C[C@H](N/C=C\[C@@H]1CO1)c1ccncc1,0.5

**C9H11NO3**

isomer,enthalpy above the lowest of these (kcal/mol)
CC#CCOC(=O)/C=C\NC(C)=O,0.0
CC#CCOC(=O)/C=C/NC(C)=O,5.3

**C8H11FN4O5**

isomer,enthalpy above the lowest of these (kcal/mol)
CC[C@@]1([N+](=O)[O-])[C@H]([C@H](O)c2nnno2)OC[C@H]1F,0.0
CC[C@]1([N+](=O)[O-])[C@H](F)CO[C@@H]1[C@H](O)c1nnno1,0.2
CC[C@]1([N+](=O)[O-])[C@@H](F)CO[C@H]1[C@@H](O)c1nnno1,3.6
CC[C@]1([N+](=O)[O-])[C@@H](F)CO[C@H]1[C@H](O)c1nnno1,4.7